Isomers, computed (isolated molecules, 298.15 K)

C5H9ClN2O2 (±0.8 kJ/mol):

isomer: ΔH relative to the lowest isomer listed (kJ/mol)
CN(/C=C/[N+](=O)[O-])CCCl: 0
CN(/C=C\[N+](=O)[O-])CCCl: 23

C7H7F3O (±2 kJ/mol):

C=C(/C=C/C(C)=O)C(F)(F)F: 0
C=C(C)C(=C=O)CC(F)(F)F: 16
C=CCC(=C=O)CC(F)(F)F: 41
CC(=O)C=C=CCC(F)(F)F: 41
O=C=C(CC(F)(F)F)C1CC1: 64
CC#C/C(C)=C/OC(F)(F)F: 103
C=CC=C=CCOC(F)(F)F: 124
C=C(/C=C/[C@@H]1CO1)C(F)(F)F: 125
C#CC/C=C(/C)OC(F)(F)F: 129
CC#C[C@@H]1C[C@H]1OC(F)(F)F: 150
C=CCCC#COC(F)(F)F: 197
FC(F)(F)OC#CCC1CC1: 223

C7H9ClO2 (±0.8 kJ/mol):

C=C(/C=C/CCl)C(=O)OC: 0
C=C(/C=C\CCl)C(=O)OC: 5

C6H8O2 (±1.5 kJ/mol):

C=C(C)CC(=O)C=O: 0
C=C[C@@H](C=O)CC=O: 11
C=CC(=O)/C=C/CO: 36

C7H15FN8O4S2 (±1.3 kJ/mol):

CN[C@@](O)(F)[C@@](CS)(CC(=O)S(N)(=O)=O)n1nnnc1NN: 0
CN[C@@](O)(F)[C@](CS)(CC(=O)S(N)(=O)=O)n1nnnc1NN: 5

C4H6N2O (±1.4 kJ/mol):

N#C/C=C/[C@@H](N)O: 0
ON1C=CNC=C1: 188

C8H17N3O (±0.9 kJ/mol):

CC[C@@]1(N)[C@H](NC(C)=O)CN1C: 0
CC[C@@]1(N)[C@@H](NC(C)=O)CN1C: 7

C14H20BrN (±3 kJ/mol):

CNc1cccc(CC(C)(C)C)c1/C=C\Br: 0
Cn1cc(Br)c(/C=C/C2CCCCCC2)c1: 52